# Vibrations (computed, isolated molecules, harmonic)

## NCCn1nnc2c1N(/C=N/O)[C@H](C(F)(F)F)C2, C8H11F3N6O

Frequencies (harmonic, cm-1): 24, 32, 51, 59, 71, 110, 118, 143, 158, 211, 237, 247, 253, 294, 313, 319, 330, 340, 387, 418, 489, 506, 531, 534, 611, 630, 666, 671, 703, 730, 793, 815, 828, 856, 875, 938, 952, 978, 988, 998, 1026, 1061, 1107, 1132, 1145, 1156, 1205, 1216, 1219, 1230, 1253, 1269, 1294, 1302, 1318, 1323, 1380, 1390, 1401, 1405, 1420, 1441, 1462, 1481, 1496, 1509, 1599, 1639, 1669, 1703, 3051, 3075, 3082, 3100, 3101, 3124, 3146, 3167, 3501, 3585, 3850
Zero-point energy: 5.904 eV
Entropy at 298.15 K (vibrations below 60 cm^-1 counted as 60): 552.9 J/(mol K)
Rotational constants (GHz): 0.513, 0.354, 0.291

## NCCn1nnc2c1N(/C=N\O)[C@H](C(F)(F)F)C2, C8H11F3N6O

Frequencies (harmonic, cm-1): 34, 50, 64, 81, 86, 107, 132, 164, 172, 224, 239, 249, 258, 276, 313, 329, 347, 385, 414, 483, 508, 533, 550, 557, 614, 637, 652, 666, 705, 728, 793, 817, 862, 878, 892, 919, 924, 941, 979, 990, 1022, 1057, 1104, 1121, 1135, 1151, 1193, 1204, 1219, 1246, 1253, 1268, 1301, 1308, 1326, 1352, 1360, 1379, 1395, 1412, 1414, 1426, 1447, 1486, 1508, 1508, 1602, 1641, 1665, 1719, 3028, 3071, 3081, 3099, 3125, 3143, 3161, 3197, 3502, 3593, 3848
Zero-point energy: 5.928 eV
Entropy at 298.15 K (vibrations below 60 cm^-1 counted as 60): 541.3 J/(mol K)
Rotational constants (GHz): 0.606, 0.358, 0.303

## OCc1conc1CCC[C@H]1CCC[C@@H]2CSCC[C@H]2C1, C17H27NO2S

Frequencies (harmonic, cm-1): 5, 22, 26, 42, 68, 87, 103, 117, 136, 153, 174, 187, 217, 240, 241, 248, 280, 309, 321, 337, 339, 355, 376, 387, 427, 452, 460, 471, 481, 547, 583, 609, 692, 697, 717, 738, 750, 774, 777, 801, 835, 840, 856, 868, 889, 906, 923, 930, 937, 956, 978, 986, 1026, 1045, 1054, 1060, 1062, 1067, 1071, 1082, 1104, 1107, 1125, 1126, 1151, 1153, 1157, 1158, 1190, 1199, 1224, 1234, 1236, 1250, 1253, 1273, 1280, 1292, 1295, 1308, 1314, 1323, 1332, 1336, 1342, 1352, 1360, 1365, 1375, 1376, 1389, 1393, 1400, 1405, 1409, 1416, 1425, 1458, 1465, 1473, 1480, 1482, 1485, 1490, 1494, 1497, 1504, 1511, 1518, 1527, 1657, 2965, 2995, 3001, 3005, 3012, 3014, 3016, 3018, 3024, 3030, 3031, 3032, 3033, 3045, 3052, 3053, 3056, 3061, 3066, 3075, 3077, 3092, 3104, 3105, 3108, 3261, 3834
Zero-point energy: 11.515 eV
Entropy at 298.15 K (vibrations below 60 cm^-1 counted as 60): 624.5 J/(mol K)
Rotational constants (GHz): 0.457, 0.106, 0.096

## O=C(O)[C@H]1N[C@@H]1Br, C3H4BrNO2

Frequencies (harmonic, cm-1): 76, 130, 194, 248, 366, 453, 582, 645, 668, 798, 862, 908, 948, 1036, 1095, 1146, 1187, 1196, 1287, 1302, 1364, 1455, 1806, 3197, 3215, 3483, 3768
Zero-point energy: 2.071 eV
Entropy at 298.15 K (vibrations below 60 cm^-1 counted as 60): 357.1 J/(mol K)
Rotational constants (GHz): 5.162, 0.761, 0.713

## O=S(=O)(N[C@]12CCCSC[C@H]1CCC2)c1cnc[nH]1, C12H19N3O2S2

Frequencies (harmonic, cm-1): 25, 41, 43, 74, 108, 122, 168, 185, 204, 210, 230, 253, 276, 311, 323, 345, 359, 369, 386, 428, 443, 476, 516, 552, 572, 586, 594, 620, 631, 667, 683, 689, 730, 770, 804, 830, 845, 859, 876, 883, 898, 922, 933, 936, 949, 995, 1010, 1028, 1042, 1047, 1083, 1097, 1098, 1108, 1134, 1141, 1144, 1170, 1183, 1204, 1229, 1238, 1246, 1264, 1268, 1277, 1279, 1308, 1326, 1338, 1351, 1358, 1359, 1367, 1371, 1384, 1396, 1410, 1446, 1456, 1464, 1466, 1476, 1484, 1494, 1498, 1498, 1515, 1565, 3015, 3018, 3028, 3036, 3040, 3052, 3056, 3068, 3070, 3081, 3094, 3099, 3103, 3120, 3132, 3266, 3270, 3486, 3646
Zero-point energy: 8.618 eV
Entropy at 298.15 K (vibrations below 60 cm^-1 counted as 60): 553.0 J/(mol K)
Rotational constants (GHz): 0.572, 0.228, 0.213

## O=S(=O)(N[C@]12CCCSC[C@@H]1CCC2)c1cnc[nH]1, C12H19N3O2S2

Frequencies (harmonic, cm-1): 23, 37, 54, 83, 104, 124, 155, 165, 185, 217, 243, 258, 285, 305, 330, 351, 354, 364, 384, 425, 442, 497, 508, 544, 559, 577, 596, 629, 642, 666, 669, 679, 734, 760, 815, 840, 851, 857, 880, 885, 896, 921, 927, 941, 946, 997, 1010, 1019, 1042, 1048, 1079, 1097, 1104, 1104, 1142, 1144, 1156, 1171, 1174, 1201, 1224, 1238, 1249, 1253, 1269, 1277, 1285, 1305, 1327, 1331, 1353, 1358, 1362, 1371, 1380, 1389, 1392, 1398, 1454, 1468, 1470, 1484, 1485, 1493, 1494, 1497, 1500, 1515, 1571, 3022, 3028, 3034, 3037, 3053, 3056, 3063, 3067, 3077, 3080, 3104, 3106, 3106, 3120, 3149, 3265, 3271, 3438, 3659
Zero-point energy: 8.624 eV
Entropy at 298.15 K (vibrations below 60 cm^-1 counted as 60): 553.3 J/(mol K)
Rotational constants (GHz): 0.559, 0.239, 0.222